## Bonds broken and formed (calculated, isolated molecules, 298.15 K, bond dissociation enthalpies in kJ/mol, from a machine-learned potential, ±2 kJ/mol)

CCC1C(=O)NC1CCO + N → NO + CCC1NC(=O)C1CC; broken O-C in CCC1C(=O)NC1CCO 397.4, N-H in N 448.6; formed O-N in NO 265.9, C-H in CCC1NC(=O)C1CC 425.0; ΔH 846.0 - 690.9 = 155.1 kJ/mol

CB(C)CCC(C)=O + N → CB(C)CCN + CC=O; broken C-C in CB(C)CCC(C)=O 334.8, N-H in N 448.6; formed C-N in CB(C)CCN 342.9, C-H in CC=O 372.9; ΔH 783.4 - 715.8 = 67.6 kJ/mol